Calculated proton affinities (isolated molecules, 298.15 K, ±2 kJ/mol)

C=CC(O)CC(S)C=C:

ion formed: atom; proton affinity (kJ/mol)
C=CC(O)CC([SH2+])C=C: S; 844
C=CC([OH2+])CC(S)C=C: O; 842

C=CC(S)CC(C=C)C(F)F:

C=CC([SH2+])CC(C=C)C(F)F: S; 815

C=CC(S)CC(C=C)CCO:

C=CC(S)CC(C=C)CC[OH2+]: O; 848
C=CC([SH2+])CC(C=C)CCO: S; 836

C=CC(S)CC(C=C)c1ccc(C#N)cc1:

C=CC(S)CC(C=C)c1ccc(C#[NH+])cc1: N; 823
C=CC([SH2+])CC(C=C)c1ccc(C#N)cc1: S; 807

C=CC(S)CC(C=C)c1cccs1:

C=CC([SH2+])CC(C=C)c1cccs1: S; 845

C=CCC(C=C)CC(C=C)B(O)O:

C=CCC(C=C)CC(C=C)B(O)[OH2+]: O; 808